Bond strengths, computed (gas phase, 298.15 K, machine-learned potential, ±2 kJ/mol):

CCc1ccc2ccc(C(C)C)cc2n1

bond	radicals formed	bond dissociation enthalpy (kJ/mol)
C-H	CCc1ccc2ccc(C(C)C)[c]c2n1 + [H] (hydrogen atom)	480
C-H	CCc1[c]cc2ccc(C(C)C)cc2n1 + [H] (hydrogen atom)	472
C-H	CCc1ccc2[c]cc(C(C)C)cc2n1 + [H] (hydrogen atom)	471
C-H	CCc1ccc2c[c]c(C(C)C)cc2n1 + [H] (hydrogen atom)	470
C-H	CCc1c[c]c2ccc(C(C)C)cc2n1 + [H] (hydrogen atom)	469
C-H	[CH2]Cc1ccc2ccc(C(C)C)cc2n1 + [H] (hydrogen atom)	426
C-H	[CH2]C(C)c1ccc2ccc(CC)nc2c1 + [H] (hydrogen atom)	425
C-C	CCc1ccc2cc[c]cc2n1 + C[CH]C (isopropyl radical)	423
C-C	[CH2]C (ethyl radical) + CC(C)c1ccc2cc[c]nc2c1	409
C-H	C[CH]c1ccc2ccc(C(C)C)cc2n1 + [H] (hydrogen atom)	363
C-H	CCc1ccc2ccc([C](C)C)cc2n1 + [H] (hydrogen atom)	361
C-C	[CH3] (methyl radical) + [CH2]c1ccc2ccc(C(C)C)cc2n1	328
C-C	C[CH]c1ccc2ccc(CC)nc2c1 + [CH3] (methyl radical)	317

C=CC(OC(C)=O)SC#N

bond	radicals formed	bond dissociation enthalpy (kJ/mol)
C-H	[CH]=CC(OC(C)=O)SC#N + [H] (hydrogen atom)	469
C-H	C=[C]C(OC(C)=O)SC#N + [H] (hydrogen atom)	461
C-S	C=CC([S])OC(C)=O + [C]#N	421
C-C	[CH]=C (vinyl radical) + CC(=O)O[CH]SC#N	416
C-O	C=CC([O])SC#N + C[C]=O (acetyl radical)	413
C-H	[CH2]C(=O)OC(C=C)SC#N + [H] (hydrogen atom)	413
C-C	C=CC(O[C]=O)SC#N + [CH3] (methyl radical)	405
C-H	C=C[C](OC(C)=O)SC#N + [H] (hydrogen atom)	363
C-O	C=C[CH]SC#N + CC([O])=O	302
C-S	C=C[CH]OC(C)=O + N#C[S]	226

OB(O)c1ccccc1 (dihydroxyborylbenzene)

bond	radicals formed	bond dissociation enthalpy (kJ/mol)
B-O	[OH] (hydroxyl radical) + O[B]c1ccccc1	621
C-B	O[B]O + [c]1ccccc1 (phenyl radical)	490
O-H	[O]B(O)c1ccccc1 + [H] (hydrogen atom)	482
C-H	OB(O)c1cc[c]cc1 + [H] (hydrogen atom)	471
C-H	OB(O)c1c[c]ccc1 + [H] (hydrogen atom)	470
C-H	OB(O)c1[c]cccc1 + [H] (hydrogen atom)	461